**Computed vibrations (isolated molecules, harmonic)**

OC[C@H]1C=C[C@H](Cc2ccccc2)C=C1, C14H16O:

Harmonic vibrations (cm^-1): 22, 36, 50, 79, 120, 135, 191, 254, 294, 314, 341, 363, 411, 436, 464, 500, 522, 582, 596, 629, 686, 712, 742, 755, 765, 823, 841, 859, 874, 925, 932, 940, 965, 987, 997, 1004, 1005, 1017, 1019, 1049, 1053, 1073, 1101, 1118, 1126, 1170, 1184, 1188, 1199, 1209, 1224, 1234, 1276, 1290, 1326, 1343, 1360, 1365, 1375, 1398, 1422, 1427, 1453, 1486, 1493, 1517, 1533, 1632, 1654, 1684, 1732, 2990, 2992, 3007, 3036, 3087, 3093, 3142, 3146, 3166, 3167, 3169, 3172, 3186, 3195, 3207, 3802
Zero-point energy: 7.218 eV
Entropy at 298.15 K (vibrations below 60 cm^-1 counted as 60): 483.7 J/(mol K)
Rotational constants (GHz): 1.576, 0.272, 0.263

O=C(Nc1cncnn1)[C@@H]1CCNCS[C@@H]2CCC[C@H]21, C13H19N5OS:

Harmonic vibrations (cm^-1): 19, 30, 39, 54, 65, 106, 111, 132, 154, 158, 190, 214, 236, 276, 295, 336, 339, 350, 380, 396, 443, 452, 526, 532, 557, 594, 615, 629, 635, 642, 685, 735, 747, 769, 779, 818, 835, 862, 878, 893, 930, 931, 947, 960, 967, 980, 997, 1011, 1031, 1053, 1068, 1086, 1101, 1106, 1124, 1134, 1150, 1165, 1179, 1205, 1207, 1229, 1238, 1259, 1260, 1282, 1287, 1301, 1316, 1317, 1325, 1327, 1330, 1344, 1349, 1357, 1389, 1396, 1401, 1407, 1459, 1474, 1487, 1493, 1496, 1498, 1520, 1527, 1528, 1581, 1605, 1758, 2994, 3015, 3031, 3042, 3044, 3047, 3048, 3060, 3069, 3082, 3092, 3104, 3111, 3122, 3123, 3217, 3241, 3570, 3590
Zero-point energy: 8.863 eV
Entropy at 298.15 K (vibrations below 60 cm^-1 counted as 60): 579.8 J/(mol K)
Rotational constants (GHz): 0.599, 0.164, 0.150

C[C@@H](Cc1ccc(F)cc1)OC(=O)CC1CC1, C14H17FO2:

Harmonic vibrations (cm^-1): 20, 22, 32, 46, 69, 93, 103, 123, 184, 211, 237, 249, 323, 340, 345, 367, 394, 423, 428, 451, 458, 516, 565, 597, 645, 716, 725, 778, 786, 816, 832, 840, 851, 863, 877, 901, 914, 920, 956, 963, 982, 987, 1026, 1036, 1052, 1077, 1085, 1099, 1124, 1136, 1158, 1174, 1178, 1201, 1213, 1232, 1235, 1248, 1264, 1273, 1320, 1327, 1339, 1357, 1383, 1402, 1423, 1444, 1450, 1464, 1477, 1490, 1498, 1508, 1523, 1553, 1644, 1660, 1788, 3042, 3046, 3049, 3082, 3088, 3108, 3129, 3136, 3142, 3148, 3176, 3180, 3186, 3214, 3215, 3230, 3243
Zero-point energy: 7.701 eV
Entropy at 298.15 K (vibrations below 60 cm^-1 counted as 60): 547.9 J/(mol K)
Rotational constants (GHz): 1.282, 0.163, 0.153

CC(=O)C[C@@H]1CC[C@@H]([N+](=O)[O-])C1=O, C8H11NO4:

Harmonic vibrations (cm^-1): 37, 40, 53, 91, 105, 119, 158, 199, 248, 286, 297, 389, 427, 460, 483, 524, 574, 626, 677, 698, 772, 793, 812, 852, 907, 931, 937, 978, 997, 1013, 1053, 1075, 1134, 1159, 1177, 1196, 1207, 1252, 1288, 1306, 1315, 1330, 1356, 1372, 1386, 1404, 1407, 1448, 1474, 1486, 1499, 1510, 1613, 1769, 1818, 3033, 3043, 3048, 3074, 3077, 3084, 3118, 3124, 3131, 3144, 3167
Zero-point energy: 5.180 eV
Entropy at 298.15 K (vibrations below 60 cm^-1 counted as 60): 473.7 J/(mol K)
Rotational constants (GHz): 1.659, 0.499, 0.465

C[Si](C)(C)C#C[C@@H]1CS[C@@H]2c3cnncc3[C@@]2(F)C1, C14H17FN2SSi:

Harmonic vibrations (cm^-1): 3, 28, 30, 67, 91, 110, 119, 151, 152, 170, 171, 174, 178, 198, 203, 228, 255, 268, 322, 326, 336, 350, 372, 408, 416, 474, 504, 548, 557, 604, 648, 678, 681, 682, 709, 709, 734, 752, 778, 778, 790, 823, 848, 869, 869, 870, 883, 903, 922, 960, 962, 995, 1026, 1071, 1079, 1088, 1097, 1116, 1158, 1202, 1240, 1259, 1269, 1271, 1282, 1290, 1290, 1290, 1297, 1337, 1342, 1352, 1378, 1456, 1460, 1460, 1469, 1469, 1478, 1479, 1484, 1486, 1608, 1618, 2223, 3030, 3031, 3031, 3034, 3042, 3070, 3084, 3113, 3114, 3115, 3120, 3121, 3121, 3126, 3144, 3205, 3206
Zero-point energy: 7.612 eV
Entropy at 298.15 K (vibrations below 60 cm^-1 counted as 60): 611.3 J/(mol K)
Rotational constants (GHz): 0.789, 0.121, 0.112

CC(C)(C)/C=N/OC(=O)Cc1ccc(C#N)cc1, C14H16N2O2:

Harmonic vibrations (cm^-1): 10, 23, 41, 60, 77, 96, 110, 133, 151, 216, 222, 243, 269, 274, 285, 292, 315, 347, 360, 404, 409, 432, 464, 487, 496, 541, 549, 560, 610, 656, 672, 720, 768, 792, 832, 857, 861, 893, 940, 954, 960, 968, 973, 976, 984, 994, 997, 1042, 1055, 1066, 1128, 1163, 1200, 1218, 1228, 1246, 1248, 1285, 1308, 1319, 1330, 1358, 1374, 1401, 1406, 1433, 1446, 1471, 1485, 1492, 1492, 1507, 1512, 1527, 1548, 1613, 1660, 1688, 1820, 2280, 3031, 3033, 3040, 3083, 3109, 3109, 3113, 3116, 3116, 3120, 3126, 3147, 3183, 3189, 3208, 3210
Zero-point energy: 7.473 eV
Entropy at 298.15 K (vibrations below 60 cm^-1 counted as 60): 571.2 J/(mol K)
Rotational constants (GHz): 0.500, 0.280, 0.202